Calculated positions (Å), relaxed molecules. Atoms in no particular order

H1: at (-2.425, 1.401, -3.923)
H2: at (0.510, -0.451, 3.171)
C3: at (1.106, 0.396, 1.291)
C4: at (1.796, -1.785, 2.091)
H5: at (-2.383, 2.390, -1.663)
C6: at (-2.086, 0.814, -3.079)
C7: at (2.535, -1.992, 0.931)
H8: at (-0.993, -2.191, -2.552)
H9: at (-2.306, 2.550, 1.046)
C10: at (1.851, 0.177, 0.132)
Si11: at (-1.513, 1.303, 1.002)
C12: at (1.086, -0.603, 2.267)
H13: at (1.772, -2.545, 2.860)
H14: at (-0.875, -1.376, -0.230)
H15: at (-2.063, 0.325, 1.965)
H16: at (1.868, 0.936, -0.640)
H17: at (3.132, -1.154, -0.954)
C18: at (-1.231, -0.715, -1.010)
C19: at (2.561, -1.005, -0.047)
H20: at (0.662, 2.439, 0.811)
N21: at (-1.712, -0.439, -3.350)
C22: at (-2.058, 1.368, -1.804)
C23: at (-1.623, 0.597, -0.724)
H24: at (0.317, 2.004, 2.481)
H25: at (3.088, -2.910, 0.794)
C26: at (0.281, 1.641, 1.451)
C27: at (-1.293, -1.178, -2.318)

Bonds of each atom but hydrogen, with their lengths:
C3: C10 1.395, C12 1.397, C26 1.502
C4: C7 1.391, C12 1.390, H13 1.081
C6: H1 1.083, N21 1.335, C22 1.390
C7: C4 1.391, C19 1.390, H25 1.080
C10: C3 1.395, H16 1.083, C19 1.390
Si11: H9 1.478, H15 1.479, C23 1.868, C26 1.880
C12: H2 1.083, C3 1.397, C4 1.390
C18: H14 1.083, C23 1.399, C27 1.389
C19: C7 1.390, C10 1.390, H17 1.082
N21: C6 1.335, C27 1.337
C22: H5 1.082, C6 1.390, C23 1.396
C23: Si11 1.868, C18 1.399, C22 1.396
C26: C3 1.502, Si11 1.880, H20 1.092, H24 1.093
C27: H8 1.082, C18 1.389, N21 1.337

Aromatic bonds: C3:C10, C3:C12, C4:C7, C4:C12, C6:N21, C6:C22, C7:C19, C10:C19, C18:C23, C18:C27, N21:C27, C22:C23

SMILES: c1ccc(C[SiH2]c2ccncc2)cc1

Atoms in the order of the SMILES: C7, C4, C12, C3, C26, Si11, C23, C22, C6, N21, C27, C18, C10, C19

H1: at (-0.416, 0.161, 0.331)
H2: at (-3.811, 1.609, 0.158)
C3: at (-4.061, 1.029, 1.045)
H4: at (3.042, -1.439, -2.681)
H5: at (1.512, 0.156, -0.574)
H6: at (-4.862, 0.336, 0.782)
H7: at (6.821, 1.348, -0.782)
H8: at (-3.595, 0.166, 3.598)
H9: at (-2.057, 0.980, 1.805)
C10: at (2.866, -0.674, -1.935)
C11: at (-3.207, -0.508, 2.835)
C12: at (4.858, 0.974, -1.448)
C13: at (-2.324, -0.667, 0.517)
H14: at (-3.978, -1.251, 2.621)
H15: at (0.805, -2.289, -2.359)
C16: at (5.963, 1.887, -1.178)
C17: at (3.934, 0.222, -1.662)
C18: at (-2.846, 0.263, 1.566)
H19: at (-3.010, -1.439, 0.174)
C20: at (1.668, -0.615, -1.316)
C21: at (0.595, -1.535, -1.608)
C22: at (-1.093, -0.612, -0.016)
H23: at (-4.443, 1.709, 1.807)
H24: at (-2.341, -1.029, 3.240)
H25: at (-1.340, -2.286, -1.349)
C26: at (-0.628, -1.534, -1.031)
H27: at (5.670, 2.641, -0.449)
H28: at (6.274, 2.396, -2.089)

Bonds of each atom but hydrogen, with their lengths:
C3: H2 1.089, H6 1.091, C18 1.528, H23 1.090
C10: H4 1.083, C17 1.421, C20 1.350
C11: H8 1.089, H14 1.092, C18 1.528, H24 1.089
C12: C16 1.459, C17 1.210
C13: C18 1.496, H19 1.088, C22 1.343
C16: H7 1.088, C12 1.459, H27 1.089, H28 1.089
C17: C10 1.421, C12 1.210
C18: C3 1.528, H9 1.093, C11 1.528, C13 1.496
C20: H5 1.081, C10 1.350, C21 1.443
C21: H15 1.085, C20 1.443, C26 1.352
C22: H1 1.085, C13 1.343, C26 1.448
C26: C21 1.352, C22 1.448, H25 1.083

Double bonds: C10=C20, C13=C22, C21=C26
Triple bond: C12#C17

C10=C20 E: C17 and C21 on opposite sides
C21=C26 Z: C20 and C22 on the same side
C22=C13 E: C26 and C18 on opposite sides

SMILES: CC#C/C=C/C=C\C=C\C(C)C

Atoms in the order of the SMILES: C16, C12, C17, C10, C20, C21, C26, C22, C13, C18, C11, C3